Calculated reaction energies (gas phase, 298.15 K, ±2 kJ/mol)

reaction: type | reaction enthalpy (kJ/mol)
- Cc1cnsc1 + ClCl (chlorine) -> Cc1csnc1Cl + Cl (hydrogen chloride): chlorination of the aromatic ring | -125.8